Distorted molecules, computed positions (Å), displacements from the relaxed shape (Å), forces (eV/Å, ±0.009) and work on the way back, half of force times distance (eV). Atoms in the order of the SMILES, hydrogens last

O/C=C/[C@@H]1C[C@@H]1[SiH3]:

atom x y z dx dy dz Fx Fy Fz work
O1 -2.47 -1.83 1.08 -0.13 0.10 -0.05 1.11 -3.62 -2.31 0.20
C2 -1.54 -1.36 0.20 0.04 -0.07 -0.01 -2.94 7.88 4.25 0.36
C3 -1.37 0.04 0.12 -0.05 0.02 -0.05 -0.39 -11.19 -0.79 0.08
C4 -0.61 0.51 -0.84 -0.14 -0.15 0.02 5.46 7.79 -7.84 1.04
C5 0.60 -0.05 -1.53 -0.03 0.04 0.02 -1.50 -1.51 -3.00 0.04
C6 0.89 1.02 -0.66 -0.09 0.01 -0.10 -0.45 -4.95 7.05 0.36
Si7 1.87 0.54 1.09 0.10 -0.03 0.03 -4.53 -0.48 -1.65 0.24
H8 -2.68 -1.25 1.75 -0.01 0.03 -0.01 -0.23 1.99 1.61 -0.02
H9 -1.20 -1.81 -0.60 0.00 0.17 -0.07 1.32 -3.87 -3.53 0.21
H10 -1.70 0.56 0.81 0.05 -0.10 -0.12 -3.36 5.09 6.27 0.71
H11 -0.97 1.42 -1.52 0.00 0.02 -0.05 -0.16 -2.09 1.42 0.06
H12 0.71 0.16 -2.62 -0.08 0.05 -0.03 -0.31 -0.23 0.61 0.00
H13 0.76 -1.06 -1.32 -0.06 0.05 -0.08 0.85 -1.22 0.46 0.07
H14 1.33 1.81 -0.96 0.01 -0.12 0.05 1.83 5.65 -2.52 0.39
H15 3.18 0.87 0.93 -0.04 0.07 -0.05 2.48 0.44 -0.10 0.03
H16 1.54 -0.91 1.30 0.01 -0.05 -0.08 0.49 0.31 0.08 0.01
H17 1.20 1.29 2.18 -0.04 -0.11 0.02 0.31 0.00 0.00 0.01

Sum of the work: 3.79 eV. Energy above the relaxed shape: 3.80 eV

CCc1ccc(SC)[nH]1:

atom x y z dx dy dz Fx Fy Fz work
C1 3.22 -0.90 0.45 0.02 0.02 -0.01 -1.12 -0.36 0.33 0.02
C2 1.84 -1.27 1.04 0.01 0.00 0.03 -0.80 -0.68 -1.42 0.03
C3 0.67 -0.52 0.39 -0.07 -0.02 0.03 4.51 0.31 -0.79 0.17
C4 0.79 0.46 -0.59 0.04 0.00 0.03 -2.48 -0.52 0.59 0.04
C5 -0.58 0.86 -0.84 0.02 -0.01 0.03 -0.62 1.12 -1.08 0.03
C6 -1.43 0.16 -0.02 -0.04 0.02 0.00 1.56 -0.64 0.22 0.04
S7 -3.15 0.09 0.24 -0.03 -0.01 0.00 0.06 -0.03 0.15 0.00
C8 -3.61 1.45 -0.83 -0.01 0.00 0.01 0.07 -1.88 -1.60 0.01
N9 -0.58 -0.71 0.71 0.00 -0.03 -0.01 -3.26 0.54 0.06 0.01
H10 3.39 0.16 0.64 -0.03 0.02 0.02 0.30 -0.05 -0.16 0.01
H11 3.23 -1.11 -0.63 -0.03 0.01 -0.03 0.14 0.17 0.25 0.00
H12 3.95 -1.52 0.95 -0.03 -0.02 -0.01 0.23 0.22 -0.13 0.00
H13 1.82 -1.07 2.09 0.01 0.02 0.00 0.11 -0.07 0.71 0.00
H14 1.67 -2.38 0.88 0.02 -0.04 0.00 0.15 0.96 0.34 0.02
H15 1.62 0.83 -1.12 -0.01 0.00 0.00 0.91 0.15 -0.21 0.00
H16 -0.92 1.61 -1.61 0.01 0.01 -0.03 0.51 -0.90 1.02 0.02
H17 -3.32 1.17 -1.89 0.02 -0.05 -0.02 -0.44 0.58 1.16 0.03
H18 -3.16 2.34 -0.52 -0.03 -0.03 0.00 0.85 1.39 0.38 0.03
H19 -4.67 1.55 -0.73 0.01 0.01 0.02 -0.58 0.00 -0.13 0.00
H20 -0.90 -1.30 1.44 0.00 0.01 0.01 -0.09 -0.30 0.33 0.00

Sum of the work: 0.46 eV. Energy above the relaxed shape: 0.42 eV